# Acidities (calculated, gas phase, 298.15 K, ±0.5 kcal/mol)

## CS(=O)(=O)c1cc(CN)on1

ion formed	atom	deprotonation enthalpy (kcal/mol)
[CH2-]S(=O)(=O)c1cc(CN)on1	C	357.3
CS(=O)(=O)c1cc(C[NH-])on1	N	377.3

## CC(=O)Oc1c[nH]c2ccccc12

ion formed	atom	deprotonation enthalpy (kcal/mol)
CC(=O)Oc1c[n-]c2ccccc12	N	343.1
[CH2-]C(=O)Oc1c[nH]c2ccccc12	C	364.2

## CNc1nc(C#N)c[nH]1

ion formed	atom	deprotonation enthalpy (kcal/mol)
CNc1nc(C#N)c[n-]1	N	331.1
C[N-]c1nc(C#N)c[nH]1	N	348.3

## COc1cnc(NC(C)=O)cn1

ion formed	atom	deprotonation enthalpy (kcal/mol)
COc1cnc([N-]C(C)=O)cn1	N	347.5
[CH2-]C(=O)Nc1cnc(OC)cn1	C	363.9

## CN(CCCO)[N+](=O)[O-]

ion formed	atom	deprotonation enthalpy (kcal/mol)
CN(CCC[O-])[N+](=O)[O-]	O	362.5

## CC(=O)NC1CCCC1CN

ion formed	atom	deprotonation enthalpy (kcal/mol)
CC(=O)[N-]C1CCCC1CN	N	354.3
[CH2-]C(=O)NC1CCCC1CN	C	372.0

## N#CN1CCOC([N+](=O)[O-])C1

ion formed	atom	deprotonation enthalpy (kcal/mol)
N#CN1CCO[C-]([N+](=O)[O-])C1	C	346.5

## CS(=O)(=O)N1CC1Cl

ion formed	atom	deprotonation enthalpy (kcal/mol)
[CH2-]S(=O)(=O)N1CC1Cl	C	357.0

## COCC(C(=O)O)C(=O)NCC#N

ion formed	atom	deprotonation enthalpy (kcal/mol)
COCC(C(=O)[O-])C(=O)NCC#N	O	324.5
COC[C-](C(=O)O)C(=O)NCC#N	C	326.2
COCC(C(=O)O)C(=O)[N-]CC#N	N	327.8
COCC(C(=O)O)C(=O)N[CH-]C#N	C	348.7

## CC=NCC=O

ion formed	atom	deprotonation enthalpy (kcal/mol)
CC=N[CH-]C=O	C	351.2